Distorted molecules: calculated forces (meV/Å, ±9) and positions (Å); atoms in the order of the SMILES, hydrogens last

## CO[C@H]1CC[C@@H](C2CC2)CC1

Energy above the relaxed shape: 4509 meV

atom Fx Fy Fz x y z
C1 7378 5271 1430 0.429 -3.745 -0.040
O2 -1521 255 -879 0.669 -2.418 -0.523
C3 2342 893 -1149 -0.560 -1.740 -0.922
C4 -1885 954 1722 -1.238 -1.245 0.286
C5 -15101 7327 -3760 -0.377 -0.209 1.046
C6 6240 638 -21 -0.171 0.978 0.117
C7 -3113 -4115 1052 0.803 2.122 0.824
C8 3260 91 906 -0.087 3.111 1.638
C9 -3859 554 -2441 0.799 3.489 0.416
C10 341 -2028 4013 0.713 0.483 -1.114
C11 -1616 -3065 -90 -0.071 -0.512 -1.849
H12 -2896 -4570 -5439 0.080 -4.391 -0.631
H13 -1254 -783 639 1.521 -3.961 0.117
H14 -2158 36 4064 -0.119 -3.719 0.781
H15 -473 -183 -540 -1.144 -2.456 -1.469
H16 581 -294 -130 -1.573 -2.032 0.974
H17 993 -149 -529 -2.248 -0.777 0.108
H18 2460 -1718 -1135 -1.164 0.297 1.853
H19 11614 -5219 5021 0.372 -0.563 1.328
H20 -1630 823 -612 -1.063 1.408 -0.197
H21 -548 969 -30 1.672 1.572 1.245
H22 -99 -92 -240 0.336 3.433 2.592
H23 -79 24 -885 -1.158 3.023 1.711
H24 343 836 297 1.705 4.033 0.454
H25 1896 81 1290 0.079 3.656 -0.487
H26 1050 2324 -1204 0.898 1.210 -1.810
H27 -2690 1539 -1206 1.756 -0.039 -0.678
H28 612 95 287 -0.995 -0.111 -2.321
H29 -189 -494 -436 0.573 -0.903 -2.625

## CP(C)C/C(=N/O)[Si](C)(C)C

Energy above the relaxed shape: 4102 meV

atom Fx Fy Fz x y z
C1 -7791 -3083 47 -2.323 2.010 -0.315
P2 517 1105 789 -1.929 0.320 -0.997
C3 -1394 -2263 262 -3.540 -0.407 -0.929
C4 402 -5218 -4355 -1.294 -0.357 0.609
C5 5560 324 -600 -0.008 0.085 0.897
N6 -8 1362 1350 0.112 0.890 1.857
O7 -1109 -175 1 1.460 1.363 2.103
Si8 -348 -744 1072 1.629 -0.508 -0.062
C9 1955 -3102 -802 2.963 -1.106 1.083
C10 6145 -2978 2878 1.062 -1.924 -1.145
C11 -2279 397 -4890 2.318 0.861 -0.990
H12 1470 142 -3044 -3.008 1.926 0.743
H13 6856 3248 2531 -1.535 2.410 -0.001
H14 -120 -774 270 -2.770 2.739 -1.019
H15 -82 32 154 -4.160 -0.025 -1.741
H16 595 -132 -1167 -4.067 -0.284 0.067
H17 -422 1562 459 -3.389 -1.529 -1.152
H18 -189 2503 -785 -1.228 -1.577 0.599
H19 -3811 1314 4138 -1.832 -0.278 1.416
H20 506 -164 -177 1.219 2.008 2.783
H21 -707 -823 198 2.577 -1.814 1.795
H22 -2512 1889 516 3.916 -1.764 0.645
H23 768 1792 527 3.380 -0.453 1.783
H24 -762 1281 -1134 0.884 -2.835 -0.483
H25 -3668 859 -2967 0.424 -1.503 -1.765
H26 -1888 977 958 2.022 -2.295 -1.745
H27 537 1976 1750 2.537 1.738 -0.512
H28 -1347 93 352 3.234 0.611 -1.611
H29 3124 -1400 1669 1.302 1.288 -1.747